Geometry and vibrations (calculated, isolated molecules, Å, at the energy minimum)

**O=S(=O)(Nc1ccccc1)[C@@]12CCCC[C@@H]1CSC2, C14H19NO2S2**

Harmonic vibrations (cm^-1): 25, 42, 50, 74, 120, 129, 156, 184, 212, 235, 271, 279, 291, 331, 340, 344, 365, 402, 416, 450, 472, 500, 510, 514, 552, 602, 610, 624, 639, 680, 707, 758, 764, 771, 798, 828, 848, 849, 857, 870, 901, 916, 929, 950, 954, 972, 987, 1007, 1019, 1025, 1050, 1058, 1079, 1103, 1106, 1122, 1137, 1168, 1171, 1174, 1196, 1200, 1202, 1250, 1252, 1282, 1294, 1305, 1306, 1315, 1347, 1349, 1363, 1374, 1386, 1392, 1401, 1403, 1432, 1487, 1491, 1493, 1495, 1504, 1508, 1515, 1533, 1640, 1650, 3025, 3030, 3045, 3052, 3057, 3068, 3075, 3076, 3082, 3107, 3112, 3126, 3140, 3170, 3190, 3199, 3212, 3227, 3586
Zero-point energy: 199.1 kcal/mol
Entropy at 298.15 K (vibrations below 60 cm^-1 counted as 60): 545.6 J/(mol K)
Rotational constants (GHz): 0.549, 0.253, 0.221

38
O=S(=O)(Nc1ccccc1)[C@@]12CCCC[C@@H]1CSC2 C14H19NO2S2
H 2.4519 -1.4612 -4.1630
C -0.5701 0.3451 0.5018
H 3.4560 0.7297 0.1580
H -3.2424 1.6900 0.4298
C 3.8295 0.7145 -1.9648
H 1.2873 -2.1866 0.2638
H -2.0891 -0.2607 -0.8307
C -3.0987 -0.6881 1.7361
C -2.2736 2.1344 0.6460
O 1.6919 0.7708 1.7604
C 2.0492 -1.4099 -2.0615
H 4.0265 0.4514 -4.0881
C -1.4150 -0.7659 -0.1324
H -3.6323 -1.2883 2.4734
H -2.4362 3.0716 1.1730
H -0.7754 -1.4064 -0.7443
H -2.8733 -2.2754 0.2931
H -2.9032 1.0426 3.0162
N 1.6976 -1.2670 0.3327
C 2.6701 -0.9714 -3.2248
S -1.4240 2.4527 -0.9290
C 3.5530 0.1011 -3.1827
C -2.2390 -1.5887 0.8553
H 0.7984 1.8854 -0.1875
C -0.0514 1.3212 -0.5617
C 2.3267 -0.7879 -0.8460
C -1.4030 1.1944 1.4924
H 4.5254 1.5399 -1.9214
H 0.2342 0.8108 -1.4802
H 1.3449 -2.2315 -2.0961
S 0.8599 -0.3299 1.3953
C 3.2343 0.2677 -0.7915
C -2.2573 0.3639 2.4554
H -0.7029 1.8105 2.0607
H -1.5834 -2.1894 1.4839
O 0.4015 -1.2537 2.3838
H -1.6057 -0.1292 3.1754
H -3.8621 -0.2065 1.1194

**O=S(=O)(Nc1ccccc1)[C@@]12CCCC[C@H]1CSC2, C14H19NO2S2**

Harmonic vibrations (cm^-1): 16, 28, 52, 127, 146, 160, 176, 188, 228, 271, 278, 301, 309, 331, 335, 351, 378, 383, 413, 454, 462, 501, 508, 532, 556, 572, 603, 625, 632, 676, 707, 729, 742, 767, 778, 826, 840, 849, 863, 880, 919, 923, 928, 950, 962, 971, 987, 1005, 1017, 1052, 1071, 1082, 1095, 1102, 1108, 1125, 1130, 1161, 1173, 1174, 1179, 1202, 1206, 1238, 1251, 1256, 1290, 1296, 1306, 1314, 1348, 1352, 1368, 1373, 1381, 1385, 1397, 1401, 1452, 1480, 1494, 1497, 1500, 1503, 1514, 1522, 1533, 1641, 1651, 2978, 3017, 3021, 3048, 3054, 3066, 3082, 3085, 3102, 3106, 3113, 3140, 3150, 3171, 3188, 3196, 3212, 3242, 3527
Zero-point energy: 199.2 kcal/mol
Entropy at 298.15 K (vibrations below 60 cm^-1 counted as 60): 534.1 J/(mol K)
Rotational constants (GHz): 0.603, 0.252, 0.217

38
O=S(=O)(Nc1ccccc1)[C@@]12CCCC[C@H]1CSC2 C14H19NO2S2
H -1.7593 1.5454 -4.4468
H -0.0870 2.1624 0.0239
H -1.4266 1.9537 2.0885
H -0.3223 3.3060 2.2177
C 1.2712 -1.8295 1.9765
H -0.6912 -2.2287 -0.7249
O -2.0855 0.6782 0.1159
H 1.1108 -0.2368 -1.2348
H 2.0721 -2.1620 2.6327
C 1.4494 -0.2870 -0.2036
N -1.1721 -1.3613 -0.9328
C -0.9644 -0.9001 -2.2570
H 0.2690 -2.5995 -2.7050
C 0.4397 0.2164 0.8261
C 0.2409 0.0902 3.3943
C -0.5277 -0.1484 -4.9097
C -0.3722 2.2174 2.1732
H 0.3808 -2.4262 2.1489
H 0.7428 -0.3088 4.2779
C 0.0310 -1.3216 -4.4159
C 0.3682 1.7442 0.9201
C 1.0015 -0.3413 2.1491
S -1.2538 -0.4403 0.4251
H -0.7690 -0.3171 3.3788
H 1.4038 2.0964 0.9611
C -0.1787 -1.6938 -3.0949
S 1.8076 -2.0233 0.2340
H 1.2259 1.9904 3.5991
C 0.2075 1.6174 3.4518
C -1.3103 0.6369 -4.0711
H 2.3566 0.3093 -0.1103
H -0.3773 1.9465 4.3111
H -0.3612 0.1464 -5.9354
C -1.5450 0.2673 -2.7512
H -2.1709 0.8693 -2.1132
O -1.6280 -1.3627 1.4498
H 0.6375 -1.9484 -5.0541
H 1.9861 0.1430 2.2051

**O=S(=O)(Nc1ccccc1)[C@@]12CCOC[C@@H]1CCCS2, C14H19NO3S2**

Harmonic vibrations (cm^-1): 27, 42, 47, 106, 131, 153, 158, 169, 196, 208, 259, 268, 286, 301, 323, 331, 340, 376, 387, 414, 423, 434, 472, 492, 526, 534, 546, 572, 606, 624, 630, 660, 689, 706, 765, 809, 818, 834, 847, 848, 871, 903, 918, 928, 939, 976, 986, 999, 1001, 1005, 1018, 1046, 1051, 1060, 1099, 1105, 1108, 1123, 1152, 1173, 1178, 1192, 1201, 1206, 1210, 1251, 1259, 1294, 1304, 1309, 1312, 1338, 1344, 1349, 1371, 1377, 1386, 1396, 1396, 1409, 1428, 1441, 1473, 1478, 1492, 1498, 1502, 1512, 1513, 1533, 1641, 1650, 3008, 3010, 3036, 3041, 3048, 3054, 3067, 3082, 3101, 3108, 3112, 3115, 3133, 3171, 3188, 3198, 3211, 3233, 3569
Zero-point energy: 202.4 kcal/mol
Entropy at 298.15 K (vibrations below 60 cm^-1 counted as 60): 555.2 J/(mol K)
Rotational constants (GHz): 0.534, 0.225, 0.206

39
O=S(=O)(Nc1ccccc1)[C@@]12CCOC[C@@H]1CCCS2 C14H19NO3S2
H -1.1987 -2.6126 -3.1744
C -0.5729 1.3642 2.3053
H -1.8098 -0.5914 -4.4247
H 1.2836 0.4974 0.7186
H -0.9355 1.6395 -3.7152
H 3.1361 -1.1153 0.2919
H 1.4782 -1.3703 -2.8001
C 1.1323 1.8587 4.4514
H 2.6744 -0.2471 -1.1848
N -1.4531 1.1674 1.2086
C -1.1504 0.8468 -2.9989
C 1.0742 2.7522 3.3879
O 2.1136 -2.2247 -1.0450
H 1.6917 3.6390 3.3865
H 0.8409 -1.1738 1.0722
H 1.7941 2.0463 5.2843
O -1.6414 -1.3133 1.2657
H -1.5383 1.9647 0.5932
C -0.2348 -1.6969 -1.5075
C 1.1367 -2.0961 -2.0541
C 0.2314 2.5026 2.3123
O -2.7262 0.0256 -0.5219
H 1.0509 -3.0706 -2.5324
H 0.3544 0.0330 5.2668
C 2.3395 -0.9718 -0.4345
C 0.3248 0.7264 4.4383
C -0.1178 -0.3961 -0.6815
S -1.6190 -0.2199 0.3474
H -2.1410 1.0067 -2.5806
C -0.5403 0.4779 3.3792
H -1.1779 -0.3917 3.3746
C -1.2580 -1.6571 -2.6486
S 0.0848 1.0933 -1.6939
H -0.5303 -2.4776 -0.8002
H 0.2022 3.1829 1.4705
H -0.0788 -0.6153 -4.1438
C -1.0457 -0.5224 -3.6476
C 1.0884 -0.4778 0.2700
H -2.2623 -1.5828 -2.2354

**O=S(=O)(Nc1ccccc1)[C@@]12CCOC[C@H]1CCCS2, C14H19NO3S2**

Harmonic vibrations (cm^-1): 21, 32, 56, 114, 125, 147, 158, 197, 205, 232, 241, 266, 280, 307, 329, 334, 355, 371, 379, 413, 422, 437, 450, 462, 513, 524, 534, 561, 604, 625, 632, 671, 681, 702, 763, 795, 833, 839, 843, 854, 883, 889, 912, 923, 926, 964, 979, 1001, 1002, 1010, 1020, 1051, 1066, 1068, 1104, 1106, 1120, 1133, 1151, 1170, 1173, 1178, 1192, 1200, 1226, 1248, 1250, 1280, 1301, 1308, 1314, 1330, 1341, 1348, 1361, 1377, 1386, 1387, 1396, 1405, 1427, 1439, 1473, 1483, 1487, 1501, 1507, 1512, 1519, 1533, 1644, 1652, 3007, 3030, 3044, 3049, 3052, 3054, 3064, 3076, 3101, 3102, 3109, 3115, 3130, 3171, 3187, 3197, 3211, 3233, 3567
Zero-point energy: 202.2 kcal/mol
Entropy at 298.15 K (vibrations below 60 cm^-1 counted as 60): 554.6 J/(mol K)
Rotational constants (GHz): 0.564, 0.220, 0.187

39
O=S(=O)(Nc1ccccc1)[C@@]12CCOC[C@H]1CCCS2 C14H19NO3S2
C -2.6285 2.7492 -2.0665
H 1.6366 1.3422 1.4298
H -0.1147 -2.9034 -0.4358
H -2.6041 2.6975 -3.1459
O -1.3937 -0.8190 -0.3293
S 1.4362 0.2398 -1.3212
H 2.8949 0.1780 3.2718
H 1.3468 -3.8765 -0.4736
C 2.0227 0.3285 1.3188
H 2.3031 -2.5103 -2.2600
H -0.8999 1.5551 1.8425
H -0.3427 -0.9903 -2.3578
H 2.2240 -3.4686 1.7293
C -3.5610 3.6428 -0.0436
H 2.7010 -1.8389 0.0083
C 1.6635 -1.9346 0.3490
C 0.9578 -2.8680 -0.6281
C -3.5442 3.5811 -1.4314
C 1.1671 -0.4723 0.3237
C 0.7423 -1.0461 -2.3988
O -0.7838 -0.8314 2.0722
H -1.0015 1.3622 -1.8261
H 1.2043 -0.3488 3.2133
C -1.7589 2.0443 0.0568
C 1.7643 -2.4822 1.7686
C -2.6788 2.8690 0.7002
H 0.7852 -2.5667 2.2436
H 3.0157 0.4018 0.8717
H 1.0706 -0.7491 -3.3950
O 2.6335 -1.6797 2.5505
H -4.2360 4.1742 -2.0114
H -4.2672 4.2827 0.4659
H 0.7389 -3.1463 -2.7560
H -2.7060 2.9018 1.7819
C 1.2286 -2.4506 -2.0717
S -0.6029 -0.3163 0.7469
C 2.1547 -0.3538 2.6772
N -0.8402 1.3150 0.8629
C -1.7278 1.9877 -1.3327

**O=S(=O)(Nc1ccccc1)C1CCC1, C10H13NO2S**

Harmonic vibrations (cm^-1): 28, 36, 58, 117, 130, 145, 224, 254, 283, 320, 366, 405, 414, 501, 520, 540, 564, 624, 629, 652, 707, 740, 766, 788, 835, 848, 879, 910, 928, 937, 943, 966, 986, 1006, 1018, 1032, 1050, 1061, 1104, 1124, 1174, 1189, 1200, 1212, 1246, 1250, 1252, 1268, 1278, 1285, 1302, 1321, 1348, 1389, 1435, 1482, 1491, 1508, 1516, 1533, 1641, 1652, 3072, 3078, 3084, 3099, 3131, 3142, 3155, 3171, 3188, 3197, 3211, 3227, 3576
Zero-point energy: 138.3 kcal/mol
Entropy at 298.15 K (vibrations below 60 cm^-1 counted as 60): 469.8 J/(mol K)
Rotational constants (GHz): 1.085, 0.432, 0.378

27
O=S(=O)(Nc1ccccc1)C1CCC1 C10H13NO2S
C -1.1837 -1.1969 -0.2871
S -0.0410 0.6530 -1.8567
C 2.1961 0.4686 -0.1327
O 0.8502 0.5147 -2.9644
C -1.3459 -2.5103 1.7281
C 2.8126 1.8517 0.1811
H -2.7741 0.1942 -0.6379
C -2.5267 -1.8579 2.0626
H 2.7435 2.0860 1.2414
H 2.1700 -0.2767 0.6583
C -0.6683 -2.1738 0.5628
H 0.2613 -2.6677 0.3096
O -1.2141 1.4583 -1.9497
H -0.9420 -3.2740 2.3776
C 1.6656 2.5110 -0.6188
N -0.4943 -0.8919 -1.4904
H -3.9548 -0.3732 1.4615
H 0.2497 -1.5337 -1.7248
H -3.0497 -2.1130 2.9727
H 2.6230 0.0407 -1.0385
H 1.2084 3.4121 -0.2225
C -2.3765 -0.5512 0.0333
C -3.0324 -0.8790 1.2137
C 0.8744 1.1959 -0.4484
H 0.1825 1.2192 0.3922
H 3.8275 2.0323 -0.1614
H 1.9388 2.6618 -1.6615

**O=S(=O)(Nc1ccccc1)[C@@H]1CC[C@@H]2CCCC[C@H]21, C15H21NO2S**

Harmonic vibrations (cm^-1): 20, 27, 32, 53, 102, 135, 150, 179, 187, 224, 278, 282, 317, 327, 341, 350, 397, 414, 448, 472, 480, 507, 537, 542, 575, 596, 620, 626, 648, 707, 746, 766, 806, 830, 848, 855, 865, 880, 891, 910, 928, 939, 952, 960, 986, 994, 1006, 1018, 1035, 1050, 1071, 1077, 1083, 1100, 1104, 1118, 1134, 1169, 1173, 1186, 1196, 1200, 1218, 1230, 1251, 1259, 1280, 1290, 1301, 1304, 1320, 1326, 1334, 1347, 1351, 1354, 1376, 1377, 1385, 1389, 1406, 1410, 1435, 1488, 1491, 1492, 1497, 1507, 1508, 1511, 1533, 1640, 1651, 2974, 2999, 3014, 3016, 3020, 3027, 3046, 3059, 3065, 3070, 3078, 3082, 3099, 3101, 3116, 3170, 3188, 3197, 3211, 3225, 3579
Zero-point energy: 215.9 kcal/mol
Entropy at 298.15 K (vibrations below 60 cm^-1 counted as 60): 545.3 J/(mol K)
Rotational constants (GHz): 0.612, 0.212, 0.205

40
O=S(=O)(Nc1ccccc1)[C@@H]1CC[C@@H]2CCCC[C@H]21 C15H21NO2S
H 2.5762 -0.1246 2.2264
C 3.5031 1.2210 -0.3422
H 2.2859 -0.5253 -0.1775
C -3.4409 -2.7009 -0.6808
H -0.0651 0.7750 2.4698
C 1.9465 0.5472 1.6453
H -3.6886 -3.0069 -1.6872
H -3.3116 -0.6123 -1.1968
C 0.9976 1.1477 -0.4562
C -3.2277 -1.3531 -0.4165
S -1.6260 1.3438 0.3248
H 0.1171 1.5214 -2.3957
H 3.4859 2.2631 -0.0065
H 1.0058 0.0084 -2.2686
O -1.4550 2.5219 1.1144
H -2.5545 -1.5845 2.9012
C 0.4522 0.1684 1.7277
N -2.6839 0.4133 1.1891
C 2.2744 1.7437 -2.4971
C -0.1128 0.4183 0.3075
H 2.2167 2.8126 -2.2718
C -2.8103 -1.9007 1.8977
C 3.5453 1.1700 -1.8706
H 2.0978 1.5593 2.0257
H 0.9802 2.2034 -0.1560
H 4.3990 0.7614 0.0801
H 0.3164 -0.8777 1.9990
H -3.5364 -4.6929 0.1195
H -0.3620 -0.5180 -0.1971
C -3.3581 -3.6493 0.3333
H -2.9857 -3.9670 2.4250
H 3.6590 0.1280 -2.1847
O -2.1003 1.4248 -1.0187
H 2.3222 1.6543 -3.5830
C 2.2516 0.5221 0.1536
H -2.5902 0.6097 2.1753
H 4.4188 1.7075 -2.2419
C -3.0503 -3.2420 1.6262
C -2.9013 -0.9539 0.8787
C 1.0092 1.0627 -1.9714